## Vibrations, calculated (gas phase, harmonic)

### NN[C@@H]1CCOC[C@@H]2CNCN[C@@H]2C1, C9H20N4O

Frequencies (harmonic, cm-1): 66, 95, 125, 148, 187, 198, 223, 230, 284, 319, 336, 355, 363, 414, 429, 462, 481, 497, 530, 573, 605, 652, 765, 810, 824, 828, 870, 881, 905, 931, 944, 956, 966, 987, 1006, 1046, 1049, 1083, 1099, 1117, 1126, 1148, 1161, 1174, 1181, 1193, 1205, 1222, 1238, 1270, 1281, 1291, 1301, 1306, 1316, 1326, 1347, 1352, 1375, 1383, 1399, 1401, 1409, 1413, 1421, 1430, 1474, 1481, 1490, 1492, 1504, 1510, 1518, 1524, 1529, 1681, 2913, 2971, 2998, 3009, 3015, 3020, 3036, 3044, 3062, 3064, 3073, 3076, 3080, 3094, 3099, 3424, 3500, 3515, 3527, 3573
Zero-point energy: 817 kJ/mol
Entropy at 298.15 K (vibrations below 60 cm^-1 counted as 60): 462.8 J/(mol K)
Rotational constants (GHz): 1.083, 0.478, 0.368

### NN[C@@H]1CCOC[C@@H]2CNCN[C@H]2C1, C9H20N4O

Frequencies (harmonic, cm-1): 57, 106, 118, 152, 192, 219, 230, 243, 272, 281, 308, 330, 367, 396, 409, 453, 481, 515, 543, 556, 608, 659, 783, 807, 818, 830, 846, 895, 914, 917, 953, 964, 984, 988, 1028, 1030, 1060, 1078, 1086, 1132, 1134, 1149, 1151, 1169, 1187, 1199, 1207, 1231, 1238, 1282, 1288, 1300, 1302, 1319, 1327, 1333, 1353, 1361, 1371, 1377, 1394, 1402, 1409, 1418, 1427, 1429, 1473, 1480, 1490, 1495, 1499, 1503, 1508, 1513, 1522, 1670, 2963, 2969, 2974, 2992, 3000, 3010, 3020, 3032, 3044, 3056, 3078, 3085, 3094, 3096, 3097, 3448, 3466, 3497, 3503, 3583
Zero-point energy: 817 kJ/mol
Entropy at 298.15 K (vibrations below 60 cm^-1 counted as 60): 463.9 J/(mol K)
Rotational constants (GHz): 1.217, 0.443, 0.360

### NN[C@@H]1CCOC[C@H]2CNCN[C@H]2C1, C9H20N4O

Frequencies (harmonic, cm-1): 75, 103, 130, 155, 192, 202, 216, 260, 284, 296, 320, 334, 376, 396, 421, 442, 461, 537, 556, 604, 626, 682, 736, 802, 830, 847, 875, 885, 908, 917, 945, 965, 968, 1001, 1008, 1017, 1044, 1079, 1101, 1117, 1136, 1153, 1156, 1168, 1174, 1187, 1211, 1248, 1248, 1274, 1283, 1292, 1303, 1316, 1321, 1346, 1359, 1369, 1374, 1384, 1394, 1406, 1418, 1423, 1426, 1440, 1469, 1470, 1489, 1494, 1504, 1513, 1515, 1518, 1523, 1683, 2908, 2940, 2948, 2979, 2995, 3015, 3030, 3046, 3067, 3071, 3077, 3087, 3093, 3096, 3114, 3416, 3499, 3513, 3526, 3561
Zero-point energy: 818 kJ/mol
Entropy at 298.15 K (vibrations below 60 cm^-1 counted as 60): 459.0 J/(mol K)
Rotational constants (GHz): 1.002, 0.564, 0.448

### O=S(=O)(Nc1ccc[nH]1)[C@@H]1CCSC1, C8H12N2O2S2

Frequencies (harmonic, cm-1): 30, 42, 47, 90, 123, 141, 149, 235, 257, 282, 340, 362, 422, 472, 479, 493, 544, 550, 618, 630, 657, 704, 721, 743, 758, 792, 808, 873, 880, 896, 898, 909, 931, 996, 1002, 1037, 1046, 1078, 1111, 1120, 1144, 1182, 1191, 1237, 1246, 1261, 1290, 1304, 1308, 1333, 1351, 1362, 1421, 1449, 1488, 1500, 1500, 1510, 1525, 1623, 3055, 3065, 3070, 3077, 3112, 3133, 3147, 3246, 3262, 3283, 3602, 3653
Zero-point energy: 539 kJ/mol
Entropy at 298.15 K (vibrations below 60 cm^-1 counted as 60): 486.1 J/(mol K)
Rotational constants (GHz): 0.893, 0.383, 0.323

### C=C[C@@H]1C[C@H](C(C)=O)C(=O)O1, C8H10O3

Frequencies (harmonic, cm-1): 53, 58, 77, 108, 148, 181, 262, 279, 321, 348, 448, 472, 538, 584, 593, 664, 682, 735, 801, 883, 954, 957, 962, 976, 1012, 1018, 1060, 1078, 1112, 1167, 1192, 1213, 1219, 1262, 1299, 1316, 1353, 1357, 1376, 1400, 1473, 1476, 1487, 1504, 1701, 1780, 1834, 3042, 3049, 3050, 3079, 3118, 3142, 3149, 3168, 3168, 3245
Zero-point energy: 443 kJ/mol
Entropy at 298.15 K (vibrations below 60 cm^-1 counted as 60): 434.0 J/(mol K)
Rotational constants (GHz): 2.290, 0.690, 0.575